Computed acidities (isolated molecules, 298.15 K, machine-learned potential, ±0.02 eV)

**Cn1nccc1NO**

| ion formed | atom | deprotonation enthalpy (eV) |
| --- | --- | --- |
| Cn1nccc1N[O-] | O | 15.637 |

**O=C(CBr)c1cccc(O)c1**

| ion formed | atom | deprotonation enthalpy (eV) |
| --- | --- | --- |
| O=C(CBr)c1cccc([O-])c1 | O | 14.664 |
| O=C([CH-]Br)c1cccc(O)c1 | C | 15.142 |

**CSC1CCCNC1**

| ion formed | atom | deprotonation enthalpy (eV) |
| --- | --- | --- |
| CSC1CCC[N-]C1 | N | 16.699 |

**NCCc1cccc(C(=O)O)c1**

| ion formed | atom | deprotonation enthalpy (eV) |
| --- | --- | --- |
| NCCc1cccc(C(=O)[O-])c1 | O | 14.688 |
| [NH-]CCc1cccc(C(=O)O)c1 | N | 16.762 |

**CC(=O)c1cc(O)cc([N+](=O)[O-])c1**

| ion formed | atom | deprotonation enthalpy (eV) |
| --- | --- | --- |
| CC(=O)c1cc([O-])cc([N+](=O)[O-])c1 | O | 14.284 |
| [CH2-]C(=O)c1cc(O)cc([N+](=O)[O-])c1 | C | 15.196 |